Enthalpies of homolysis, calculated (gas phase, 298.15 K, machine-learned potential, ±0.02 eV):

O=CCCC(=O)S

bond  radicals formed                         enthalpy of homolysis (eV)
C-H   O=CC[CH]C(=O)S + [H] (hydrogen atom)    4.069
C-H   O=C[CH]CC(=O)S + [H] (hydrogen atom)    4.004
C-H   O=[C]CCC(=O)S + [H] (hydrogen atom)     3.915
S-H   O=CCCC(=O)[S] + [H] (hydrogen atom)     3.854
C-C   [CH]=O (formyl radical) + [CH2]CC(=O)S  3.668
C-C   [CH2]CC=O + O=[C]S                      3.553
C-C   [CH2]C=O + [CH2]C(=O)S                  3.426
C-S   O=[C]CCC=O + [SH] (sulfanyl radical)    3.256

O=CCCC(=O)c1ccc(C(F)(F)F)cc1

bond  radicals formed                                          enthalpy of homolysis (eV)
C-F   O=CCCC(=O)c1ccc([C](F)F)cc1 + [F] (fluorine atom)        5.077
C-H   O=CCCC(=O)c1c[c]c(C(F)(F)F)cc1 + [H] (hydrogen atom)     4.951
C-H   O=CCCC(=O)c1[c]cc(C(F)(F)F)cc1 + [H] (hydrogen atom)     4.871
C-C   O=CCCC(=O)c1cc[c]cc1 + F[C](F)F                          4.762
C-C   O=[C]CCC=O + FC(F)(F)c1cc[c]cc1                          4.277
C-H   O=CC[CH]C(=O)c1ccc(C(F)(F)F)cc1 + [H] (hydrogen atom)    4.034
C-H   O=C[CH]CC(=O)c1ccc(C(F)(F)F)cc1 + [H] (hydrogen atom)    3.977
C-H   O=[C]CCC(=O)c1ccc(C(F)(F)F)cc1 + [H] (hydrogen atom)     3.915
C-C   [CH2]CC=O + O=[C]c1ccc(C(F)(F)F)cc1                      3.724
C-C   [CH]=O (formyl radical) + [CH2]CC(=O)c1ccc(C(F)(F)F)cc1  3.680
C-C   [CH2]C=O + [CH2]C(=O)c1ccc(C(F)(F)F)cc1                  3.412

O=CCCC(=O)c1ccc(Cl)cc1

bond  radicals formed                                    enthalpy of homolysis (eV)
C-H   O=CCCC(=O)c1c[c]c(Cl)cc1 + [H] (hydrogen atom)     4.973
C-H   O=CCCC(=O)c1[c]cc(Cl)cc1 + [H] (hydrogen atom)     4.854
C-C   O=[C]CCC=O + Clc1cc[c]cc1                          4.322
C-Cl  O=CCCC(=O)c1cc[c]cc1 + [Cl] (chlorine atom)        4.204
C-H   O=CC[CH]C(=O)c1ccc(Cl)cc1 + [H] (hydrogen atom)    4.037
C-H   O=C[CH]CC(=O)c1ccc(Cl)cc1 + [H] (hydrogen atom)    3.985
C-H   O=[C]CCC(=O)c1ccc(Cl)cc1 + [H] (hydrogen atom)     3.911
C-C   [CH2]CC=O + O=[C]c1ccc(Cl)cc1                      3.708
C-C   [CH]=O (formyl radical) + [CH2]CC(=O)c1ccc(Cl)cc1  3.680
C-C   [CH2]C=O + [CH2]C(=O)c1ccc(Cl)cc1                  3.416

O=CCCC(=O)c1ccc([N+](=O)[O-])cc1

bond  radicals formed                                              enthalpy of homolysis (eV)
C-H   O=CCCC(=O)c1c[c]c([N+](=O)[O-])cc1 + [H] (hydrogen atom)     5.011
C-H   O=CCCC(=O)c1[c]cc([N+](=O)[O-])cc1 + [H] (hydrogen atom)     4.877
C-C   O=[C]CCC=O + O=[N+]([O-])c1cc[c]cc1                          4.272
C-H   O=CC[CH]C(=O)c1ccc([N+](=O)[O-])cc1 + [H] (hydrogen atom)    4.031
C-H   O=C[CH]CC(=O)c1ccc([N+](=O)[O-])cc1 + [H] (hydrogen atom)    4.002
C-H   O=[C]CCC(=O)c1ccc([N+](=O)[O-])cc1 + [H] (hydrogen atom)     3.920
C-C   [CH2]CC=O + O=[C]c1ccc([N+](=O)[O-])cc1                      3.739
C-C   [CH]=O (formyl radical) + [CH2]CC(=O)c1ccc([N+](=O)[O-])cc1  3.682
C-C   [CH2]C=O + [CH2]C(=O)c1ccc([N+](=O)[O-])cc1                  3.410
C-N   O=CCCC(=O)c1cc[c]cc1 + O=[N+][O-]                            3.143

O=CCCC(=O)c1ccccc1

bond  radicals formed                                enthalpy of homolysis (eV)
C-H   O=CCCC(=O)c1c[c]ccc1 + [H] (hydrogen atom)     4.897
C-H   O=CCCC(=O)c1cc[c]cc1 + [H] (hydrogen atom)     4.893
C-H   O=CCCC(=O)c1[c]cccc1 + [H] (hydrogen atom)     4.845
C-C   O=[C]CCC=O + [c]1ccccc1 (phenyl radical)       4.294
C-H   O=CC[CH]C(=O)c1ccccc1 + [H] (hydrogen atom)    4.037
C-H   O=C[CH]CC(=O)c1ccccc1 + [H] (hydrogen atom)    3.968
C-H   O=[C]CCC(=O)c1ccccc1 + [H] (hydrogen atom)     3.906
C-C   [CH2]CC=O + O=[C]c1ccccc1                      3.693
C-C   [CH]=O (formyl radical) + [CH2]CC(=O)c1ccccc1  3.678
C-C   [CH2]C=O + [CH2]C(=O)c1ccccc1                  3.415

O=CCCC(=O)c1ccco1

bond  radicals formed                               enthalpy of homolysis (eV)
C-H   O=CCCC(=O)c1[c]cco1 + [H] (hydrogen atom)     5.252
C-H   O=CCCC(=O)c1c[c]co1 + [H] (hydrogen atom)     5.211
C-H   O=CCCC(=O)c1cc[c]o1 + [H] (hydrogen atom)     5.187
C-C   O=[C]CCC=O + [c]1ccco1                        4.681
C-H   O=CC[CH]C(=O)c1ccco1 + [H] (hydrogen atom)    4.035
C-H   O=C[CH]CC(=O)c1ccco1 + [H] (hydrogen atom)    3.986
C-H   O=[C]CCC(=O)c1ccco1 + [H] (hydrogen atom)     3.906
C-C   [CH2]CC=O + O=[C]c1ccco1                      3.775
C-C   [CH]=O (formyl radical) + [CH2]CC(=O)c1ccco1  3.672
C-C   [CH2]C=O + [CH2]C(=O)c1ccco1                  3.390